Distorted molecules: computed forces (eV/Å, ±0.009) and positions (Å); atoms in the order of the SMILES, hydrogens last

CC/C=N\C(=O)C[Si](C)(C)C

Energy above the relaxed shape: 8.928 eV

28
forces, positions
C -19.772 -13.735 0.994 2.783 -1.530 -2.968
C 1.893 -2.684 -2.307 1.260 -0.823 -3.028
C -0.388 2.150 -1.553 1.455 0.345 -2.220
N 3.071 3.601 0.456 1.000 0.417 -1.065
C -12.409 11.193 -2.017 0.582 -0.588 -0.372
O 7.826 -14.499 5.122 0.927 -1.533 -0.001
C 3.069 -0.930 1.847 -1.032 -0.259 0.036
Si 2.264 -1.081 1.367 -1.257 0.614 1.681
C -3.787 0.820 -1.962 -0.212 2.234 1.701
C 6.312 6.467 -6.652 -0.474 -0.498 3.132
C 1.724 6.044 0.109 -3.092 0.665 1.989
H 0.921 -1.931 4.674 2.891 -2.042 -2.147
H 15.485 12.720 -8.639 3.348 -1.053 -3.304
H 1.108 3.207 2.229 2.540 -2.601 -3.822
H 0.938 0.950 0.828 0.462 -1.584 -2.811
H 0.710 0.173 0.385 0.999 -0.579 -4.077
H -0.658 -1.448 0.529 1.938 1.283 -2.671
H -1.529 1.375 -2.127 -1.403 0.352 -0.691
H -0.269 -0.153 -0.421 -1.490 -1.234 0.146
H 1.095 -0.957 0.582 -0.837 2.889 0.958
H 0.003 0.324 1.009 0.749 2.093 1.192
H 1.433 -0.497 0.107 -0.466 2.846 2.584
H -3.293 -8.209 -0.030 -0.821 -1.349 3.026
H -0.198 2.006 4.794 -0.358 -0.049 3.990
H -3.499 0.183 0.616 0.789 -0.605 2.800
H -0.169 -2.078 1.203 -3.442 1.465 1.201
H -0.511 -1.247 -1.056 -3.108 1.292 2.958
H -1.368 -1.764 -0.083 -3.512 -0.268 2.076

Bond to hydrogen, length, relaxed length, force on H away from its neighbour:
C1–H12 0.974 1.089 5.059
C1–H13 0.812 1.090 21.817
C1–H14 1.391 1.089 -4.031
C2–H15 1.124 1.088 -1.149
C2–H16 1.108 1.092 -0.494
C3–H17 1.147 1.089 -1.669
C7–H18 1.020 1.091 2.897
C7–H19 1.083 1.090 0.209
C9–H20 1.171 1.090 -1.489
C9–H21 1.097 1.090 -0.507
C9–H22 1.104 1.092 -0.520
C10–H23 0.925 1.091 8.790
C10–H24 0.975 1.091 5.117
C10–H25 1.310 1.090 -3.544
C11–H26 1.176 1.091 -2.169
C11–H27 1.154 1.090 -1.557
C11–H28 1.027 1.091 2.155

COc1ccc(C/C(O)=C\N)cc1

Energy above the relaxed shape: 5.188 eV

26
forces, positions
C 0.596 -7.772 6.905 -1.870 -1.151 -4.165
O 0.092 -3.717 -8.102 -0.669 -1.031 -3.418
C 1.510 2.430 6.512 -0.591 -0.596 -2.284
C 0.216 0.595 0.518 -1.591 -0.116 -1.508
C -0.128 1.720 4.367 -1.357 0.511 -0.307
C -1.683 -3.043 -6.342 -0.066 0.631 0.355
C -6.449 -6.989 5.037 0.178 1.174 1.629
C -4.739 3.552 -3.849 0.779 -0.060 2.627
O 2.273 1.058 1.487 -0.180 -1.051 2.882
C -1.218 -5.049 3.526 1.917 0.124 3.184
N 4.599 6.339 1.643 2.748 1.108 3.280
C -0.089 1.449 4.210 0.966 0.010 -0.490
C 4.543 -1.278 -2.133 0.656 -0.554 -1.671
H 0.899 -1.530 -2.890 -1.749 -1.682 -5.006
H 2.155 1.058 -1.677 -2.717 -1.749 -3.474
H -3.904 8.891 -1.387 -2.247 -0.317 -4.210
H -2.580 0.128 -0.573 -2.529 -0.188 -1.904
H 1.771 -1.048 -1.626 -2.257 0.956 0.332
H 5.503 6.622 -0.135 0.751 1.898 1.524
H 2.349 -0.622 -0.662 -0.874 1.530 2.077
H -1.006 -0.679 -1.849 -0.532 -1.224 2.043
H 0.944 -0.519 0.352 2.023 -0.679 3.891
H -1.967 -1.383 -2.682 3.321 1.332 4.203
H 0.406 -0.764 0.058 2.373 2.017 2.972
H -1.520 0.115 -1.194 2.005 -0.068 -0.005
H -2.573 0.435 0.487 1.652 -0.934 -2.189

Bond to hydrogen, length, relaxed length, force on H away from its neighbour:
C1–H14 1.002 1.085 3.345
C1–H15 1.246 1.091 -2.903
C1–H16 0.916 1.091 9.766
C4–H17 1.021 1.079 2.584
C5–H18 1.190 1.082 -2.604
C7–H19 0.929 1.091 8.568
C7–H20 1.198 1.092 -2.496
O9–H21 0.926 0.962 2.184
C10–H22 1.075 1.080 0.712
N11–H23 1.109 1.008 -3.527
N11–H24 1.030 1.007 -0.839
C12–H25 1.149 1.083 -1.886
C13–H26 1.185 1.081 -2.515